**Enthalpies of homolysis (computed, gas phase, 298.15 K, some bonds left out, ±2 kJ/mol)**

**FC(F)(F)c1conn1**

bond: radicals formed; enthalpy of homolysis (kJ/mol)
- C-F: [F] (fluorine atom) + F[C](F)c1conn1; 526
- C-C: F[C](F)F + [c]1conn1; 482

**FC(F)(F)c1csnn1**

- C-F: [F] (fluorine atom) + F[C](F)c1csnn1; 529
- C-H: FC(F)(F)c1[c]snn1 + [H] (hydrogen atom); 503
- C-C: F[C](F)F + [c]1csnn1; 464

**FC(F)(F)c1n[nH]c(Cl)c1N=Cc1cccc2nsnc12**

- C-F: [F] (fluorine atom) + F[C](F)c1n[nH]c(Cl)c1N=Cc1cccc2nsnc12; 507
- C-H: FC(F)(F)c1n[nH]c(Cl)c1N=Cc1[c]ccc2nsnc12 + [H] (hydrogen atom); 482
- C-H: FC(F)(F)c1n[nH]c(Cl)c1N=Cc1cc[c]c2nsnc12 + [H] (hydrogen atom); 481
- C-H: FC(F)(F)c1n[nH]c(Cl)c1N=Cc1c[c]cc2nsnc12 + [H] (hydrogen atom); 473
- C-C: F[C](F)F + Clc1[nH]n[c]c1N=Cc1cccc2nsnc12; 473
- C-C: [CH]=Nc1c(C(F)(F)F)n[nH]c1Cl + [c]1cccc2nsnc12; 460
- C-N: FC(F)(F)c1[c]c(Cl)[nH]n1 + [N]=Cc1cccc2nsnc12; 419
- C-Cl: FC(F)(F)c1n[nH][c]c1N=Cc1cccc2nsnc12 + [Cl] (chlorine atom); 418
- N-H: FC(F)(F)C1=N[N]C(Cl)=C1N=Cc1cccc2nsnc12 + [H] (hydrogen atom); 409
- C-H: FC(F)(F)c1n[nH]c(Cl)c1N=[C]c1cccc2nsnc12 + [H] (hydrogen atom); 406

**FC(F)(F)c1nc[nH]n1**

- C-F: [F] (fluorine atom) + F[C](F)c1nc[nH]n1; 504
- C-H: FC(F)(F)c1n[c][nH]n1 + [H] (hydrogen atom); 496
- C-C: F[C](F)F + [c]1nc[nH]n1; 470
- N-H: FC(F)(F)C1=N[N]C=N1 + [H] (hydrogen atom); 468